## Electron affinities of radicals, calculated (isolated molecules, 298.15 K, from a machine-learned potential, ±0.5 kcal/mol)

| radical | anion | electron affinity (kcal/mol) |
| --- | --- | --- |
| CC#CC1COC(=O)[C]1c1ccc(OC)cc1 | CC#CC1COC(=O)[C-]1c1ccc(OC)cc1 | 46.4 |
| CC(=O)[C]1C(=O)OCC1[SiH3] | CC(=O)[C-]1C(=O)OCC1[SiH3] | 69.3 |
| [CH2]C(=O)C1COC(=O)C1CF | [CH2-]C(=O)C1COC(=O)C1CF | 61.5 |
| CC(=O)[C]1COC(=O)C1CF | CC(=O)[C-]1COC(=O)C1CF | 55.0 |
| CC(=O)C1COC(=O)[C]1CF | CC(=O)C1COC(=O)[C-]1CF | 58.0 |
| [CH2]C(=O)C1COC(=O)C1F | [CH2-]C(=O)C1COC(=O)C1F | 59.8 |
| CC(=O)[C]1COC(=O)C1F | CC(=O)[C-]1COC(=O)C1F | 67.5 |
| CC(=O)C1COC(=O)[C]1F | CC(=O)C1COC(=O)[C-]1F | 51.0 |
| [CH2]C(=O)CC1COC(=O)C1 | [CH2-]C(=O)CC1COC(=O)C1 | 54.5 |
| CC(=O)[CH]C1COC(=O)C1 | CC(=O)[CH-]C1COC(=O)C1 | 56.0 |
| CC(=O)CC1[CH]C(=O)OC1 | CC(=O)CC1[CH-]C(=O)OC1 | 47.1 |
| [CH2]C(=O)CC1COC(=O)C1c1ccc(Cl)cc1 | [CH2-]C(=O)CC1COC(=O)C1c1ccc(Cl)cc1 | 58.1 |
| CC(=O)[CH]C1COC(=O)C1c1ccc(Cl)cc1 | CC(=O)[CH-]C1COC(=O)C1c1ccc(Cl)cc1 | 63.1 |
| CC(=O)CC1COC(=O)[C]1c1ccc(Cl)cc1 | CC(=O)CC1COC(=O)[C-]1c1ccc(Cl)cc1 | 56.1 |
| [CH2]C(=O)NC1C(=O)OCC1CN | [CH2-]C(=O)NC1C(=O)OCC1CN | 49.5 |
| CC(=O)[N]C1C(=O)OCC1CN | CC(=O)[N-]C1C(=O)OCC1CN | 76.4 |
| CC(=O)N[C]1C(=O)OCC1CN | CC(=O)N[C-]1C(=O)OCC1CN | 41.8 |
| [CH2]C(=O)NC1COC(=O)C1C#N | [CH2-]C(=O)NC1COC(=O)C1C#N | 56.8 |
| CC(=O)[N]C1COC(=O)C1C#N | CC(=O)[N-]C1COC(=O)C1C#N | 86.4 |
| CC(=O)NC1COC(=O)[C]1C#N | CC(=O)NC1COC(=O)[C-]1C#N | 77.1 |
| [CH2]C(=O)NC1COC(=O)C1S | [CH2-]C(=O)NC1COC(=O)C1S | 50.9 |
| CC(=O)[N]C1COC(=O)C1S | CC(=O)[N-]C1COC(=O)C1S | 82.8 |
| CC(=O)NC1COC(=O)[C]1S | CC(=O)NC1COC(=O)[C-]1S | 53.0 |
| CC(=O)NC1COC(=O)C1[S] | CC(=O)NC1COC(=O)C1[S-] | 75.8 |
| [CH2]C(=O)OC1C(=O)OCC1Cc1ccccc1 | [CH2-]C(=O)OC1C(=O)OCC1Cc1ccccc1 | 52.9 |
| CC(=O)O[C]1C(=O)OCC1Cc1ccccc1 | CC(=O)O[C-]1C(=O)OCC1Cc1ccccc1 | 45.8 |
| [CH2]C(=O)OC1CCOC1=O | [CH2-]C(=O)OC1CCOC1=O | 50.6 |
| CC(=O)O[C]1CCOC1=O | CC(=O)O[C-]1CCOC1=O | 46.4 |
| [CH2]C(=O)OC1COC(=O)C1C(F)(F)F | [CH2-]C(=O)OC1COC(=O)C1C(F)(F)F | 57.9 |
| CC(=O)OC1COC(=O)[C]1C(F)(F)F | CC(=O)OC1COC(=O)[C-]1C(F)(F)F | 76.6 |